Torsional profiles of Nc1ccc(-c2ccc([SiH3])o2)cc1, calculated (gas phase, the rest relaxed at each angle, atoms numbered as in the SMILES, hydrogens last, ±0.4 kJ/mol)

C4-C5-C6-C7 angle (degrees): torsional energy (kJ/mol)
-150: 2
-120: 10
-90: 17
-60: 10
-30: 2
0: 0
30: 2
60: 10
90: 17
120: 10
150: 2
180: 0